Calculated geometry of C=C(CO/C=C/CO)c1ccc(N)cc1, C12H15NO2 (isolated molecules, Å, at the energy minimum)

30
C=C(CO/C=C/CO)c1ccc(N)cc1 C12H15NO2
C -1.6945 -2.0711 2.2157
N 3.1429 0.6745 -4.0170
O -1.3555 -0.4888 0.4196
C 1.6106 2.0737 -2.7610
H 2.8130 -0.9865 -1.9695
C -2.2850 -3.3788 2.6266
H -1.5448 -4.0043 3.1224
H -1.2062 -1.4834 2.9801
C -0.1545 1.5588 0.5435
C -0.6456 0.3662 1.3064
C 0.6915 1.3212 -0.6425
H -1.1042 2.9135 1.8489
H 0.1992 3.1756 -1.6083
H -0.0595 3.6746 0.5295
H 1.6565 2.8215 -3.5423
C 0.7909 2.2722 -1.6626
C 2.3633 0.9036 -2.8829
C 2.2540 -0.0636 -1.8838
H 0.1905 -0.1897 1.7441
H 3.8957 0.0219 -3.8769
C -0.4584 2.7835 0.9921
C 1.4270 0.1425 -0.7896
O -3.3326 -3.2248 3.5799
H 3.4622 1.5104 -4.4767
H -3.9466 -2.5798 3.2233
H 1.3618 -0.6344 -0.0409
H -1.3009 0.6837 2.1201
H -2.3175 -2.2333 0.2033
C -1.8126 -1.6397 0.9546
H -2.6405 -3.9192 1.7439

Rotational constants (GHz): 1.284, 0.233, 0.205